Conformers of CCO[C@H]1[C@H](CC)C[C@@]2(CN)O[C@H](Oc3ccco3)CC[C@@H]12 (calculated, isolated molecules, atoms numbered as in the SMILES, hydrogens last, from a machine-learned potential, ±0.4 kJ/mol):

conformer,shape,relative energy (kJ/mol)
1,C1-C2-O3-C4 -84°; C2-O3-C4-C5 162°; C4-C5-C6-C7 178°; C8-C9-C10-N11 56°; C9-C10-N11-H39 61°,0.0
2,C1-C2-O3-C4 -179°; C2-O3-C4-C5 169°; C4-C5-C6-C7 171°; C8-C9-C10-N11 -174°; C9-C10-N11-H39 179°; C8 on C9 axial; C10 on C9 equatorial; O14 on C13 equatorial; C4 on C22 equatorial,3.4
3,C1-C2-O3-C4 178°; C2-O3-C4-C5 164°; C4-C5-C6-C7 71°; C8-C9-C10-N11 58°; C9-C10-N11-H39 67°,13.8
4,C1-C2-O3-C4 -82°; C2-O3-C4-C5 164°; C4-C5-C6-C7 172°; C8-C9-C10-N11 -179°; C9-C10-N11-H39 -51°; C8 on C9 axial; C10 on C9 equatorial; O14 on C13 equatorial; C4 on C22 equatorial,14.4
5,C1-C2-O3-C4 -83°; C2-O3-C4-C5 163°; C4-C5-C6-C7 -61°; C8-C9-C10-N11 58°; C9-C10-N11-H39 66°,17.1